Calculated tautomeric equilibria (isolated molecules, 298.15 K, from a machine-learned potential, ±1.5 kJ/mol):

tautomer A	tautomer B	ΔH (A to B) (kJ/mol)	ΔG (A to B) (kJ/mol)
NCNc1nnns1	NCN=c1[nH]nns1	39	38
NCNc1nnns1	NCN=c1nn[nH]s1	94	91
O=C(O)N[SiH3]	OC(O)=N[SiH3]	80	77
O=C(O)CSCBr	OC(O)=CSCBr	75	75
C[Si](C)(C)C=NO	C[Si](C)(C)CN=O	50	51
C=COC(=O)CB(O)O	C=COC(O)=CB(O)O	77	77
NC(=O)c1cc(S)no1	N=C(O)c1cc(=S)[nH]o1	96	99
NC(=O)c1cc(S)no1	NC(=O)c1cc(=S)[nH]o1	48	49
NC(=O)c1cc(S)no1	N=C(O)c1cc(S)no1	51	53
CSC1CCC(=O)O1	CSC1CC=C(O)O1	103	101
COCC(=O)Br	COC=C(O)Br	76	76